# Calculated enthalpies of isomers (isolated molecules, 298.15 K, machine-learned potential, ±0.3 kcal/mol)

## C14H28N2O2S

isomer: ΔH relative to the lowest isomer listed (kcal/mol)
- CN[C@@H]1C[C@H]([C@@H](O)[C@@H]2CCCC[C@H]2N(C)C)SCO1: 0.0
- CN[C@@H]1C[C@H]([C@@H](O)[C@H]2CCCC[C@H]2N(C)C)SCO1: 3.9
- CN[C@@H]1C[C@@H]([C@H](O)[C@H]2CCCC[C@@H]2N(C)C)SCO1: 6.1
- CN[C@@H]1C[C@@H]([C@H](O)[C@H]2CCCC[C@H]2N(C)C)SCO1: 11.2

## C6H7BO5

- C=C/C=C(\B(O)O)C(=O)C(=O)O: 0.0
- C=C/C=C(/B(O)O)C(=O)C(=O)O: 1.5

## C11H11N3O5S2

- CS(=O)(=O)c1cnoc1OC(=O)[C@@H]1CS[C@@]2(C#N)N[C@H]2C1: 0.0
- CS(=O)(=O)c1cnoc1OC(=O)[C@@H]1CS[C@]2(C#N)N[C@@H]2C1: 0.7

## C5H8BNO2

- CC#CC/N=C/B(O)O: 0.0
- CC#CC/N=C\B(O)O: 6.3